**Tautomers, calculated (gas phase, 298.15 K, ±1.7 to 4 kJ/mol)**

{"tautomer_a": "C1=CNC(=CCCC2CCCC(NC3CCCCC3)C2)C=C1", "tautomer_b": "c1ccc(CCCC2CCCC(NC3CCCCC3)C2)nc1", "delta_h_a_to_b_kj_per_mol": -90, "delta_g_a_to_b_kj_per_mol": -87}
{"tautomer_a": "CSCN=C(O)OCF", "tautomer_b": "CSCNC(=O)OCF", "delta_h_a_to_b_kj_per_mol": -86, "delta_g_a_to_b_kj_per_mol": -86}
{"tautomer_a": "O=c1[nH]cc(Cc2ccccc2)[nH]1", "tautomer_b": "Oc1nc(Cc2ccccc2)c[nH]1", "delta_h_a_to_b_kj_per_mol": 34, "delta_g_a_to_b_kj_per_mol": 35}
{"tautomer_a": "Oc1ncc(Cc2ccccc2)[nH]1", "tautomer_b": "Oc1nc(Cc2ccccc2)c[nH]1", "delta_h_a_to_b_kj_per_mol": -3, "delta_g_a_to_b_kj_per_mol": -3}
{"tautomer_a": "C=C(O)NC1CNCCC1(C)C(N)NO", "tautomer_b": "CC(=O)NC1CNCCC1(C)C(N)NO", "delta_h_a_to_b_kj_per_mol": -125, "delta_g_a_to_b_kj_per_mol": -127}
{"tautomer_a": "CC(O)=NC1CNCCC1(C)C(N)NO", "tautomer_b": "CC(=O)NC1CNCCC1(C)C(N)NO", "delta_h_a_to_b_kj_per_mol": -82, "delta_g_a_to_b_kj_per_mol": -82}